Computed tautomers (isolated molecules, 298.15 K, from a machine-learned potential, ±0.7 kcal/mol)

| tautomer A | tautomer B | ΔH (A to B) (kcal/mol) | ΔG (A to B) (kcal/mol) |
| --- | --- | --- | --- |
| COc1cccc(C(=O)NCCl)c1 | COc1cccc(C(O)=NCCl)c1 | 12.2 | 12.4 |
| COc1cccc(C(=O)NCF)c1 | COc1cccc(C(O)=NCF)c1 | 11.6 | 11.8 |
| COc1cccc(C(=O)NCN)c1 | COc1cccc(C(O)=NCN)c1 | 11.2 | 11.8 |
| COc1cccc(C(=O)NCNC(C)=O)c1 | C=C(O)NCNC(=O)c1cccc(OC)c1 | 25.8 | 26.6 |
| COc1cccc(C(=O)NCNC(C)=O)c1 | C=C(O)NCN=C(O)c1cccc(OC)c1 | 39.9 | 41.5 |
| COc1cccc(C(=O)NCNC(C)=O)c1 | COc1cccc(C(O)=NCN=C(C)O)c1 | 25.8 | 27.2 |
| COc1cccc(C(=O)NCNC(C)=O)c1 | COc1cccc(C(=O)NCN=C(C)O)c1 | 12.0 | 13.3 |
| COc1cccc(C(=O)NCOC(C)=O)c1 | COc1cccc(C(O)=NCOC(C)=O)c1 | 12.4 | 13.2 |
| COc1cccc(C(=O)NCOC(C)=O)c1 | C=C(O)OCN=C(O)c1cccc(OC)c1 | 40.0 | 40.8 |
| COc1cccc(C(=O)NCOC(C)=O)c1 | C=C(O)OCNC(=O)c1cccc(OC)c1 | 25.9 | 27.1 |
| COc1cccc(C(=O)NCS(C)(=O)=O)c1 | COc1cccc(C(O)=NCS(C)(=O)=O)c1 | 10.8 | 11.5 |
| COc1cccc(C(=O)NCc2ccccc2)c1 | COc1cccc(C(O)=NCc2ccccc2)c1 | 13.9 | 13.9 |
| CS(=O)(=O)CNC(=O)c1cccc(C(N)=O)c1 | CS(=O)(=O)CN=C(O)c1cccc(C(=N)O)c1 | 21.5 | 22.6 |
| CS(=O)(=O)CNC(=O)c1cccc(C(N)=O)c1 | CS(=O)(=O)CN=C(O)c1cccc(C(N)=O)c1 | 10.0 | 10.8 |
| CS(=O)(=O)CNC(=O)c1cccc(C(N)=O)c1 | CS(=O)(=O)CNC(=O)c1cccc(C(=N)O)c1 | 11.6 | 12.1 |
| CS(=O)(=O)CNC(=O)c1cccc(CN)c1 | CS(=O)(=O)CN=C(O)c1cccc(CN)c1 | 10.9 | 11.5 |
| CS(=O)(=O)CNC(=O)c1cccc(F)c1 | CS(=O)(=O)CN=C(O)c1cccc(F)c1 | 9.9 | 10.5 |
| CS(=O)(=O)CNC(=O)c1cccc(S)c1 | CS(=O)(=O)CNC(=O)C1=CC=CC(=S)C1 | 24.9 | 24.8 |
| CS(=O)(=O)CNC(=O)c1cccc(S)c1 | CS(=O)(=O)CN=C(O)c1cccc(S)c1 | 10.3 | 10.8 |
| CS(=O)(=O)CNC(=O)c1cccc(S)c1 | CS(=O)(=O)CN=C(O)C1=CC=CC(=S)C1 | 33.6 | 34.1 |
| CS(=O)(=O)c1cccc(C(=O)NCBr)c1 | CS(=O)(=O)c1cccc(C(O)=NCBr)c1 | 11.7 | 11.9 |